# Bond dissociation enthalpies, calculated (gas phase, 298.15 K, machine-learned potential, ±0.018 eV)

## CC(=N)B(O)O

bond	radicals formed	bond dissociation enthalpy (eV)
C-C	[CH3] + N=[C]B(O)O	3.747
N-H	CC(=[N])B(O)O + [H]	3.840
C-H	[CH2]C(=N)B(O)O + [H]	3.960
C-B	C[C]=N + O[B]O	4.383
O-H	CC(=N)B([O])O + [H]	4.869
B-O	CC(=N)[B]O + [OH]	6.609

## CC(=N)C(=O)O

bond	radicals formed	bond dissociation enthalpy (eV)
C-C	C[C]=N + O=[C]O	3.888
C-H	[CH2]C(=N)C(=O)O + [H]	4.055
C-C	[CH3] + N=[C]C(=O)O	4.081
N-H	CC(=[N])C(=O)O + [H]	4.092
C-O	CC(=N)[C]=O + [OH]	4.808
O-H	CC(=N)C([O])=O + [H]	4.828

## CC(=N)C(C)=O

bond	radicals formed	bond dissociation enthalpy (eV)
C-C	C[C]=N + C[C]=O	3.513
C-C	CC(=N)[C]=O + [CH3]	3.759
C-C	[CH3] + CC(=O)[C]=N	3.906
N-H	CC(=[N])C(C)=O + [H]	3.911
C-H	[CH2]C(=N)C(C)=O + [H]	4.020
C-H	[CH2]C(=O)C(C)=N + [H]	4.143

## CC(=N)C(C)C

bond	radicals formed	bond dissociation enthalpy (eV)
C-C	C[CH]C(C)=N + [CH3]	3.367
C-C	C[C]=N + C[CH]C	3.695
C-H	C[C](C)C(C)=N + [H]	3.752
C-C	[CH3] + CC(C)[C]=N	3.811
N-H	CC(=[N])C(C)C + [H]	3.889
C-H	[CH2]C(=N)C(C)C + [H]	4.004
C-H	[CH2]C(C)C(C)=N + [H]	4.398